**Tautomers (calculated, gas phase, 298.15 K, from a machine-learned potential, ±0.4 kcal/mol)**

| tautomer A | tautomer B | ΔH (A to B) (kcal/mol) | ΔG (A to B) (kcal/mol) | B at equilibrium (%) |
| --- | --- | --- | --- | --- |
| CC(C)(C)C1=C(O)NC1 | CC(C)(C)C1CNC1=O | -32.0 | -31.9 | >99 |
| CC(C)(C)C1CN=C1O | CC(C)(C)C1CNC1=O | -16.0 | -16.3 | >99 |